Computed bonds broken and formed (gas phase, 298.15 K, bond dissociation enthalpies in kJ/mol, machine-learned potential, ±1.8 kJ/mol)

CC1=CCC1 + C → CCC1=CCC1 + [H][H]: ΔH 55 kJ/mol
  broken: C-H in CC1=CCC1 364, C-H in C 438
  formed: C-C in CCC1=CCC1 312, H-H in [H][H] 435

CP(C)CC(F)CC=O + Cl → CP(C)CC(F)CCl + C=O: ΔH 61 kJ/mol
  broken: C-C in CP(C)CC(F)CC=O 354, Cl-H in Cl 431
  formed: C-Cl in CP(C)CC(F)CCl 356, C-H in C=O 368

OC(O)CCCl + F → OC(O)F + CCCl: ΔH 8 kJ/mol
  broken: C-C in OC(O)CCCl 381, F-H in F 570
  formed: C-F in OC(O)F 518, C-H in CCCl 425